Electron affinities of radicals (calculated, isolated molecules, 298.15 K, machine-learned potential, ±0.02 eV):

radical: anion | electron affinity (eV)
- CC(C)CC(C)([NH])C#N: CC(C)CC(C)([NH-])C#N | 1.779